Calculated tautomeric equilibria (gas phase, 298.15 K, machine-learned potential, ±0.4 kcal/mol)

{"tautomer_a": "O=C(C=CO)CC(F)F", "tautomer_b": "O=CC=C(O)CC(F)F", "delta_h_a_to_b_kcal_per_mol": 0.4, "delta_g_a_to_b_kcal_per_mol": 0.4}
{"tautomer_a": "O=C(C=CO)CC(F)F", "tautomer_b": "O=CCC(O)=CC(F)F", "delta_h_a_to_b_kcal_per_mol": 13.0, "delta_g_a_to_b_kcal_per_mol": 12.1}
{"tautomer_a": "O=C(C=CO)CC(F)F", "tautomer_b": "OC=CC(O)=CC(F)F", "delta_h_a_to_b_kcal_per_mol": 18.0, "delta_g_a_to_b_kcal_per_mol": 17.7}
{"tautomer_a": "O=C(C=CO)CC(F)F", "tautomer_b": "O=CCC(=O)CC(F)F", "delta_h_a_to_b_kcal_per_mol": 4.8, "delta_g_a_to_b_kcal_per_mol": 3.6}
{"tautomer_a": "COc1nc2ccc(S(C)(=O)=O)cc2[nH]1", "tautomer_b": "COc1nc2cc(S(C)(=O)=O)ccc2[nH]1", "delta_h_a_to_b_kcal_per_mol": 0.2, "delta_g_a_to_b_kcal_per_mol": 0.3}